Calculated bond dissociation enthalpies (isolated molecules, 298.15 K, ±1.8 kJ/mol)

CC#CB(O)O:

{"bond": "B-O", "radicals_formed": "CC#C[B]O + [OH]", "bond_dissociation_enthalpy_kj_per_mol": 617}
{"bond": "C-B", "radicals_formed": "[C]#CC + O[B]O", "bond_dissociation_enthalpy_kj_per_mol": 605}
{"bond": "C-C", "radicals_formed": "[CH3] + [C]#CB(O)O", "bond_dissociation_enthalpy_kj_per_mol": 526}
{"bond": "O-H", "radicals_formed": "CC#CB([O])O + [H]", "bond_dissociation_enthalpy_kj_per_mol": 487}
{"bond": "C-H", "radicals_formed": "[CH2]C#CB(O)O + [H]", "bond_dissociation_enthalpy_kj_per_mol": 379}

CC#CC:

{"bond": "C-C", "radicals_formed": "[CH3] + [C]#CC", "bond_dissociation_enthalpy_kj_per_mol": 524}
{"bond": "C-H", "radicals_formed": "[CH2]C#CC + [H]", "bond_dissociation_enthalpy_kj_per_mol": 380}

CC#CC#CC:

{"bond": "C-C", "radicals_formed": "[C]#CC + [C]#CC", "bond_dissociation_enthalpy_kj_per_mol": 681}
{"bond": "C-C", "radicals_formed": "[CH3] + [C]#CC#CC", "bond_dissociation_enthalpy_kj_per_mol": 518}
{"bond": "C-H", "radicals_formed": "[CH2]C#CC#CC + [H]", "bond_dissociation_enthalpy_kj_per_mol": 370}